Torsional profiles, calculated (isolated molecules, the rest relaxed at each angle, atoms numbered as in the SMILES, hydrogens last, from a machine-learned potential, ±0.1 kcal/mol):

**[C-]#[N+]Cc1ccc(C(F)(F)F)cc1**

C6-C7-C8-F9 angle (degrees)  torsional energy (kcal/mol)
0                            0.0
30                           0.0
60                           0.0
90                           0.0
120                          0.0
150                          0.0
180                          0.0
210                          0.0
240                          0.0
270                          0.0
300                          0.0
330                          0.0

**Cc1ccc(/C=C/C[SiH3])cc1**

C4-C5-C6-C7 angle (degrees)  torsional energy (kcal/mol)
0                            0.0
30                           0.2
60                           2.0
90                           3.6
120                          2.0
150                          0.2
180                          0.0
210                          0.2
240                          2.0
270                          3.6
300                          2.0
330                          0.2

**COC1C=CC=C1**

C1-O2-C3-C4 angle (degrees)  torsional energy (kcal/mol)
0                            4.3
30                           1.8
60                           0.0
90                           1.5
120                          2.9
150                          1.7
180                          1.0
210                          1.7
240                          2.9
270                          1.5
300                          0.0
330                          1.8